## Computed bond dissociation enthalpy by substituent (isolated molecules, 298.15 K, machine-learned potential, ±0.03 eV)

substituent: molecule, product, bond dissociation enthalpy (eV)
- acetoxy: CC(=O)Oc1cccnc1CC(=O)O, CC(=O)Oc1c[c]cnc1CC(=O)O + [H], 4.931
- 4-methoxyphenyl: COc1ccc(-c2cccnc2CC(=O)O)cc1, COc1ccc(-c2c[c]cnc2CC(=O)O)cc1 + [H], 4.941
- methyl: Cc1cccnc1CC(=O)O, Cc1c[c]cnc1CC(=O)O + [H], 4.952
- benzyl: O=C(O)Cc1ncccc1Cc1ccccc1, O=C(O)Cc1nc[c]cc1Cc1ccccc1 + [H], 4.952
- carboxymethyl: O=C(O)Cc1cccnc1CC(=O)O, O=C(O)Cc1c[c]cnc1CC(=O)O + [H], 4.955
- H: O=C(O)Cc1ccccn1, O=C(O)Cc1cc[c]cn1 + [H], 4.964